**Computed geometry (isolated molecules, Å, at the energy minimum)**

19
C7H8O2S2
H -0.81 2.30 -0.97
C -1.28 0.13 -0.81
H -0.55 -4.44 0.89
C -0.97 -1.06 -0.00
O 0.84 2.10 1.33
H 2.03 1.88 -2.01
C -0.65 -3.37 0.82
C -0.40 1.30 -0.83
O -0.42 0.42 -1.94
H -0.60 -0.22 1.95
H -2.32 0.31 -1.04
H 1.46 3.32 -1.09
C -0.68 -1.11 1.34
S 1.13 1.30 0.12
C 1.99 2.37 -1.04
C -0.50 -2.44 1.81
H 2.99 2.52 -0.65
H -0.25 -2.69 2.83
S -1.02 -2.64 -0.69

Structure: C[S@@](=O)[C@H]1O[C@H]1c1cccs1

22
C7H11NO3
H 1.75 0.86 1.76
H 1.91 -1.55 -0.58
C -1.05 1.10 -2.26
C -1.34 0.85 -0.85
N -0.81 1.31 -3.37
H -1.52 -0.89 2.64
H -2.25 0.26 -0.79
H 0.81 -2.92 -0.83
O 1.11 2.19 0.23
H -1.49 1.80 -0.34
C 2.00 1.20 0.76
H 3.05 1.37 0.55
C 1.10 0.89 -0.34
O -0.41 -0.00 1.22
H -1.78 -1.56 1.02
H 1.49 0.83 -1.35
C -1.62 -0.64 1.59
C 0.94 -1.97 -0.33
C -0.19 0.11 -0.16
H -2.48 0.02 1.46
H 0.88 -2.12 0.75
O -0.12 -1.14 -0.79

Structure: COC(CC#N)(OC)[C@@H]1CO1

25
C7H13F2NO2
H -0.85 -3.65 0.83
C -1.59 4.25 -1.11
H -2.41 4.88 -0.78
H -1.66 4.11 -2.20
C -0.67 2.14 -0.82
H 2.92 -0.78 0.28
O -0.70 -1.57 0.98
H -1.47 -2.88 2.30
F 2.44 -2.01 1.77
C 1.34 -2.16 -0.31
H 1.11 -3.21 -0.12
N 0.20 -0.07 -0.47
H -0.64 4.75 -0.89
F 3.61 -2.64 0.04
C 0.23 -1.22 0.06
H 0.28 -3.05 2.08
H 0.31 2.57 -0.60
C 2.61 -1.81 0.43
C -0.85 0.84 -0.06
O -1.70 3.02 -0.44
H -0.71 1.95 -1.90
C -0.67 -2.87 1.57
H 1.54 -2.03 -1.37
H -1.84 0.42 -0.28
H -0.81 1.03 1.01

Structure: COCC/N=C(/CC(F)F)OC